Conformers, computed (isolated molecules, atoms numbered as in the SMILES, hydrogens last, ±0.4 kJ/mol)

C=C[C@@H](N/C=C\CC(C)=O)[C@H]1CO1:

| conformer | shape | energy above the lowest (kJ/mol) |
| --- | --- | --- |
| 1 | C1-C2-C3-N4 -3°; C2-C3-N4-C5 -76°; C3-N4-C5-C6 168°; C5-C6-C7-C8 -72°; C6-C7-C8-C9 -87°; hydrogen bond N4-H···O10 2.08 Å | 0.00 |
| 2 | C1-C2-C3-N4 -132°; C2-C3-N4-C5 -165°; C3-N4-C5-C6 -156°; C5-C6-C7-C8 69°; C6-C7-C8-C9 83°; hydrogen bond N4-H···O10 2.10 Å | 3.75 |
| 3 | C1-C2-C3-N4 9°; C2-C3-N4-C5 66°; C3-N4-C5-C6 -170°; C5-C6-C7-C8 72°; C6-C7-C8-C9 87°; hydrogen bond N4-H···O10 2.08 Å | 4.92 |
| 4 | C1-C2-C3-N4 126°; C2-C3-N4-C5 -61°; C3-N4-C5-C6 -149°; C5-C6-C7-C8 -69°; C6-C7-C8-C9 -81°; hydrogen bond N4-H···O10 2.25 Å | 8.07 |
| 5 | C1-C2-C3-N4 127°; C2-C3-N4-C5 -63°; C3-N4-C5-C6 -149°; C5-C6-C7-C8 -97°; C6-C7-C8-C9 77° | 10.64 |

C=C[C@@H](N/C=C/CC(C)=O)[S@@](C)=O:

| conformer | shape | energy above the lowest (kJ/mol) |
| --- | --- | --- |
| 1 | C1-C2-C3-N4 129°; C2-C3-N4-C5 -68°; C3-N4-C5-C6 -13°; C5-C6-C7-C8 112°; C6-C7-C8-C9 -61°; hydrogen bond N4-H···O13 2.22 Å | 0.00 |
| 2 | C1-C2-C3-N4 -20°; C2-C3-N4-C5 -80°; C3-N4-C5-C6 18°; C5-C6-C7-C8 116°; C6-C7-C8-C9 -84°; hydrogen bond N4-H···O13 2.22 Å | 1.07 |
| 3 | C1-C2-C3-N4 143°; C2-C3-N4-C5 -79°; C3-N4-C5-C6 16°; C5-C6-C7-C8 107°; C6-C7-C8-C9 70°; hydrogen bond N4-H···O13 2.13 Å | 1.23 |
| 4 | C1-C2-C3-N4 131°; C2-C3-N4-C5 -69°; C3-N4-C5-C6 -10°; C5-C6-C7-C8 104°; C6-C7-C8-C9 72°; hydrogen bond N4-H···O13 2.24 Å | 1.87 |
| 5 | C1-C2-C3-N4 133°; C2-C3-N4-C5 -64°; C3-N4-C5-C6 -143°; C5-C6-C7-C8 112°; C6-C7-C8-C9 -78°; hydrogen bond N4-H···O13 2.27 Å | 2.05 |

C=C[C@@H](N/C=C\CC(C)=O)[S@](C)=O:

| conformer | shape | energy above the lowest (kJ/mol) |
| --- | --- | --- |
| 1 | C1-C2-C3-N4 153°; C2-C3-N4-C5 -166°; C3-N4-C5-C6 -172°; C5-C6-C7-C8 69°; C6-C7-C8-C9 85°; hydrogen bond N4-H···O10 2.05 Å | 0.00 |
| 2 | C1-C2-C3-N4 7°; C2-C3-N4-C5 -141°; C3-N4-C5-C6 -168°; C5-C6-C7-C8 69°; C6-C7-C8-C9 89°; hydrogen bond N4-H···O10 2.06 Å | 6.21 |
| 3 | C1-C2-C3-N4 14°; C2-C3-N4-C5 55°; C3-N4-C5-C6 -174°; C5-C6-C7-C8 70°; C6-C7-C8-C9 88°; hydrogen bond N4-H···O10 2.02 Å | 9.73 |
| 4 | C1-C2-C3-N4 144°; C2-C3-N4-C5 -69°; C3-N4-C5-C6 -145°; C5-C6-C7-C8 -96°; C6-C7-C8-C9 77°; hydrogen bond N4-H···O13 2.14 Å | 11.43 |
| 5 | C1-C2-C3-N4 -9°; C2-C3-N4-C5 -76°; C3-N4-C5-C6 -142°; C5-C6-C7-C8 -95°; C6-C7-C8-C9 77°; hydrogen bond N4-H···O13 2.10 Å | 12.75 |